**Isomers (calculated, gas phase, 298.15 K)**

C10H13NO2 (±0.6 kcal/mol):

isomer,relative enthalpy (kcal/mol)
CC(=O)Oc1ccc(N(C)C)cc1,0.0
COC[C@@H]1N[C@H]1Oc1ccccc1,41.4
CCCCc1cccc([N+](=O)[O-])c1,51.4

C8H7N (±0.4 kcal/mol):

isomer,relative enthalpy (kcal/mol)
Cc1ccccc1C#N,0.0
CC#Cc1cccnc1,37.6
C#Cc1cncc(C)c1,39.6
C#CC1=C[C@@H](CC#N)C1,76.2
C#CC=C=CCCC#N,83.3

C11H19N5O4 (±0.3 kcal/mol):

isomer,relative enthalpy (kcal/mol)
CC(=O)[C@@]1(CN)Oc2nc[nH]c2OC[C@H]1N(N)CCO,0.0
CC(=O)[C@@]1(CN)Oc2nc[nH]c2OC[C@@H]1N(N)CCO,0.2

C13H11NO3 (±0.7 kcal/mol):

isomer,relative enthalpy (kcal/mol)
COC(=O)c1ccc(Oc2ccccc2)nc1,0.0
O=C(Oc1ccccc1)c1cccc(NO)c1,30.0

C4H4N2O5 (±0.2 kcal/mol):

isomer,relative enthalpy (kcal/mol)
O=C(O)[C@H]1NC(=O)[C@@H]1[N+](=O)[O-],0.0
O=C(O)[C@@H]1NC(=O)[C@@H]1[N+](=O)[O-],0.5

C10H15FN6O2S (±0.3 kcal/mol):

isomer,relative enthalpy (kcal/mol)
COC(=O)[C@@]1(Nc2nnc(F)cc2N)SNC[C@@H]1CN,0.0
COC(=O)[C@@]1(Nc2nnc(F)cc2N)SNC[C@H]1CN,0.4

C13H17NO (±0.2 kcal/mol):

isomer,relative enthalpy (kcal/mol)
COC/C=C(\c1ccc(N)cc1)C1CC1,0.0
COC/C=C(/c1ccc(N)cc1)C1CC1,0.7

C10H12N2O (±0.2 kcal/mol):

isomer,relative enthalpy (kcal/mol)
c1ccc2c(c1)CO[C@@H]1NCN[C@H]21,0.0
c1ccc2c(c1)CO[C@@H]1NCN[C@@H]21,10.1